## Conformers (computed, isolated molecules, atoms numbered as in the SMILES, hydrogens last, ±0.004 eV)

### COc1cc(C#N)nc(C(=O)O)n1

conformer: shape, ΔE (eV)
1: C1-O2-C3-C4 180°; N8-C9-C10-O11 180°; C9-C10-O12-H18 0°; hydrogen bond O12-H···N8 2.00 Å, 0.000
2: C1-O2-C3-C4 179°; N8-C9-C10-O11 -179°; C9-C10-O12-H18 -180°, 0.104
3: C1-O2-C3-C4 179°; N8-C9-C10-O11 0°; C9-C10-O12-H18 0°; hydrogen bond O12-H···N13 1.99 Å, 0.108
4: C1-O2-C3-C4 0°; N8-C9-C10-O11 -180°; C9-C10-O12-H18 0°; hydrogen bond O12-H···N8 2.00 Å, 0.229
5: C1-O2-C3-C4 0°; N8-C9-C10-O11 0°; C9-C10-O12-H18 0°; hydrogen bond O12-H···N13 1.99 Å, 0.231

### Br[C@H]1CCC[C@H]1/C=N/[C@H]1OCNc2ocnc21

1: C5-C6-C7-N8 -121°; C7-N8-C9-O10 144°, 0.000
2: C5-C6-C7-N8 -138°; C7-N8-C9-O10 6°, 0.020
3: C5-C6-C7-N8 -8°; C7-N8-C9-O10 -140°, 0.029
4: C5-C6-C7-N8 -1°; C7-N8-C9-O10 167°, 0.032

### Br[C@H]1CCC[C@H]1/C=N\[C@H]1OCNc2ocnc21

1: C5-C6-C7-N8 -126°; C7-N8-C9-O10 159°, 0.000
2: C5-C6-C7-N8 -127°; C7-N8-C9-O10 160°, 0.137
3: C5-C6-C7-N8 -118°; C7-N8-C9-O10 162°, 0.143
4: C5-C6-C7-N8 -129°; C7-N8-C9-O10 166°, 0.226

### Br[C@H]1CCC[C@@H]1/C=N/[C@H]1OCNc2ocnc21

1: C5-C6-C7-N8 -119°; C7-N8-C9-O10 143°, 0.000
2: C5-C6-C7-N8 -8°; C7-N8-C9-O10 140°, 0.029
3: C5-C6-C7-N8 -117°; C7-N8-C9-O10 -4°, 0.117
4: C5-C6-C7-N8 -119°; C7-N8-C9-O10 147°, 0.122

### C#CCCC(=O)OC(=O)Cc1ccc(N)cc1

1: C2-C3-C4-C5 176°; C3-C4-C5-O6 0°; C4-C5-O7-C8 148°; C5-O7-C8-O9 145°; O7-C8-C10-C11 -34°, 0.000
2: C2-C3-C4-C5 177°; C3-C4-C5-O6 -128°; C4-C5-O7-C8 -162°; C5-O7-C8-O9 -142°; O7-C8-C10-C11 40°, 0.015
3: C2-C3-C4-C5 -70°; C3-C4-C5-O6 -14°; C4-C5-O7-C8 154°; C5-O7-C8-O9 144°; O7-C8-C10-C11 -38°, 0.050
4: C2-C3-C4-C5 -79°; C3-C4-C5-O6 -119°; C4-C5-O7-C8 -162°; C5-O7-C8-O9 -143°; O7-C8-C10-C11 38°, 0.063
5: C2-C3-C4-C5 -64°; C3-C4-C5-O6 117°; C4-C5-O7-C8 176°; C5-O7-C8-O9 111°; O7-C8-C10-C11 -73°, 0.079

### CS(=O)(=O)CCOCc1nc(F)c(C=O)nc1/N=N/c1nnon1

1: C1-S2-C5-C6 -71°; S2-C5-C6-O7 -83°; C5-C6-O7-C8 -179°; C6-O7-C8-C9 -162°; O7-C8-C9-N10 -111°, 0.000
2: C1-S2-C5-C6 83°; S2-C5-C6-O7 -68°; C5-C6-O7-C8 179°; C6-O7-C8-C9 -166°; O7-C8-C9-N10 -110°, 0.012
3: C1-S2-C5-C6 -78°; S2-C5-C6-O7 168°; C5-C6-O7-C8 -169°; C6-O7-C8-C9 82°; O7-C8-C9-N10 -11°, 0.136
4: C1-S2-C5-C6 177°; S2-C5-C6-O7 -160°; C5-C6-O7-C8 59°; C6-O7-C8-C9 42°; O7-C8-C9-N10 -111°, 0.144
5: C1-S2-C5-C6 -176°; S2-C5-C6-O7 -177°; C5-C6-O7-C8 -165°; C6-O7-C8-C9 79°; O7-C8-C9-N10 0°, 0.193